Computed enthalpies of isomers of C10H17F2N (gas phase, 298.15 K, machine-learned potential, ±0.2 kcal/mol)

isomer	ΔH relative to the lowest isomer listed (kcal/mol)
C=C[C@H](C[C@@H](C=C)N(C)C)C(F)F	0.0
C=C[C@@H](C[C@@H](C=C)C(F)F)N(C)C	0.6